# Bond lengths and angles (calculated, isolated molecules, atoms numbered as in the SMILES, hydrogens last)

## F[C@H](CCc1cncnn1)[C@H]1CCCN1

| bond | length (Å) |
| --- | --- |
| F1-C2 | 1.405 |
| C2-C3 | 1.512 |
| C3-C4 | 1.529 |
| C4-C5 | 1.499 |
| C5:C6 | 1.400 |
| C6:N7 | 1.321 |
| N7:C8 | 1.339 |
| C8:N9 | 1.328 |
| N9:N10 | 1.333 |
| C2-C11 | 1.506 |
| C11-C12 | 1.535 |
| C12-C13 | 1.546 |
| C13-C14 | 1.530 |
| C14-N15 | 1.459 |
| N10:C5 | 1.331 |
| N15-C11 | 1.457 |
| C2-H16 | 1.092 |
| C3-H17 | 1.092 |
| C3-H18 | 1.091 |
| C4-H19 | 1.090 |
| C4-H20 | 1.089 |
| C6-H21 | 1.083 |
| C8-H22 | 1.080 |
| C11-H23 | 1.101 |
| C12-H24 | 1.088 |
| C12-H25 | 1.090 |
| C13-H26 | 1.088 |
| C13-H27 | 1.087 |
| C14-H28 | 1.099 |
| C14-H29 | 1.088 |
| N15-H30 | 1.011 |

| angle | value (degrees) |
| --- | --- |
| F1-C2-C3 | 108.3 |
| F1-C2-C11 | 108.0 |
| C3-C2-C11 | 113.9 |
| C2-C3-C4 | 112.6 |
| C3-C4-C5 | 112.0 |
| C4-C5-C6 | 122.6 |
| C4-C5-N10 | 117.0 |
| C6-C5-N10 | 120.4 |
| C5-C6-N7 | 121.4 |
| C6-N7-C8 | 114.3 |
| N7-C8-N9 | 126.9 |
| C8-N9-N10 | 118.1 |
| N9-N10-C5 | 118.9 |
| C2-C11-C12 | 113.6 |

## N#CC/C=C/c1cccc(C#N)c1

| bond | length (Å) |
| --- | --- |
| N1#C2 | 1.156 |
| C2-C3 | 1.461 |
| C3-C4 | 1.504 |
| C4=C5 | 1.335 |
| C5-C6 | 1.468 |
| C6:C7 | 1.397 |
| C7:C8 | 1.390 |
| C8:C9 | 1.386 |
| C9:C10 | 1.397 |
| C10-C11 | 1.435 |
| C11#N12 | 1.158 |
| C10:C13 | 1.392 |
| C13:C6 | 1.396 |
| C3-H14 | 1.091 |
| C3-H15 | 1.091 |
| C4-H16 | 1.083 |
| C5-H17 | 1.085 |
| C7-H18 | 1.082 |
| C8-H19 | 1.080 |
| C9-H20 | 1.080 |
| C13-H21 | 1.080 |

| angle | value (degrees) |
| --- | --- |
| N1-C2-C3 | 178.5 |
| C2-C3-C4 | 113.3 |
| C3-C4-C5 | 124.7 |
| C4-C5-C6 | 125.7 |
| C5-C6-C7 | 118.8 |
| C5-C6-C13 | 122.8 |
| C7-C6-C13 | 118.4 |
| C6-C7-C8 | 121.3 |
| C7-C8-C9 | 120.2 |
| C8-C9-C10 | 119.0 |
| C9-C10-C11 | 119.7 |
| C9-C10-C13 | 120.8 |
| C11-C10-C13 | 119.4 |
| C10-C11-N12 | 179.9 |

## N#CC/C=C\c1cccc(C#N)c1

| bond | length (Å) |
| --- | --- |
| N1#C2 | 1.156 |
| C2-C3 | 1.465 |
| C3-C4 | 1.506 |
| C4=C5 | 1.337 |
| C5-C6 | 1.473 |
| C6:C7 | 1.399 |
| C7:C8 | 1.391 |
| C8:C9 | 1.387 |
| C9:C10 | 1.396 |
| C10-C11 | 1.435 |
| C11#N12 | 1.158 |
| C10:C13 | 1.393 |
| C13:C6 | 1.395 |
| C3-H14 | 1.089 |
| C3-H15 | 1.090 |
| C4-H16 | 1.082 |
| C5-H17 | 1.084 |
| C7-H18 | 1.081 |
| C8-H19 | 1.080 |
| C9-H20 | 1.080 |
| C13-H21 | 1.081 |

| angle | value (degrees) |
| --- | --- |
| N1-C2-C3 | 178.2 |
| C2-C3-C4 | 112.0 |
| C3-C4-C5 | 125.5 |
| C4-C5-C6 | 126.7 |
| C5-C6-C7 | 122.2 |
| C5-C6-C13 | 119.0 |
| C7-C6-C13 | 118.7 |
| C6-C7-C8 | 120.8 |
| C7-C8-C9 | 120.4 |
| C8-C9-C10 | 119.2 |
| C9-C10-C11 | 119.9 |
| C9-C10-C13 | 120.6 |
| C11-C10-C13 | 119.5 |
| C10-C11-N12 | 179.8 |

## NNCSc1c[nH]c(/N=C\c2ccon2)n1

| bond | length (Å) |
| --- | --- |
| N1-N2 | 1.423 |
| N2-C3 | 1.431 |
| C3-S4 | 1.854 |
| S4-C5 | 1.747 |
| C5:C6 | 1.374 |
| C6:N7 | 1.364 |
| N7:C8 | 1.363 |
| C8-N9 | 1.377 |
| N9=C10 | 1.280 |
| C10-C11 | 1.467 |
| C11:C12 | 1.425 |
| C12:C13 | 1.351 |
| C13:O14 | 1.346 |
| O14:N15 | 1.371 |
| C8:N16 | 1.319 |
| N16:C5 | 1.376 |
| N15:C11 | 1.323 |
| N1-H17 | 1.012 |
| N1-H18 | 1.018 |
| N2-H19 | 1.010 |
| C3-H20 | 1.089 |
| C3-H21 | 1.089 |
| C6-H22 | 1.074 |
| N7-H23 | 1.004 |
| C10-H24 | 1.086 |
| C12-H25 | 1.070 |
| C13-H26 | 1.075 |

| angle | value (degrees) |
| --- | --- |
| N1-N2-C3 | 115.5 |
| N2-C3-S4 | 117.0 |
| C3-S4-C5 | 102.6 |
| S4-C5-C6 | 126.2 |
| S4-C5-N16 | 123.6 |
| C6-C5-N16 | 110.2 |
| C5-C6-N7 | 105.3 |
| C6-N7-C8 | 108.0 |
| N7-C8-N9 | 116.1 |
| N7-C8-N16 | 110.9 |
| N9-C8-N16 | 132.9 |
| C8-N9-C10 | 126.6 |
| N9-C10-C11 | 134.0 |
| C10-C11-C12 | 136.3 |

## O=C(O)[C@H](O)C(=O)OCO

| bond | length (Å) |
| --- | --- |
| O1=C2 | 1.194 |
| C2-O3 | 1.333 |
| C2-C4 | 1.541 |
| C4-O5 | 1.404 |
| C4-C6 | 1.519 |
| C6=O7 | 1.214 |
| C6-O8 | 1.314 |
| O8-C9 | 1.454 |
| C9-O10 | 1.372 |
| O3-H11 | 0.971 |
| C4-H12 | 1.090 |
| O5-H13 | 0.969 |
| C9-H14 | 1.082 |
| C9-H15 | 1.089 |
| O10-H16 | 0.962 |

| angle | value (degrees) |
| --- | --- |
| O1-C2-O3 | 123.9 |
| O1-C2-C4 | 122.7 |
| O3-C2-C4 | 113.4 |
| C2-C4-O5 | 110.8 |
| C2-C4-C6 | 110.7 |
| O5-C4-C6 | 108.8 |
| C4-C6-O7 | 120.5 |
| C4-C6-O8 | 114.0 |
| O7-C6-O8 | 125.4 |
| C6-O8-C9 | 114.1 |
| O8-C9-O10 | 112.2 |